Interaction energies (computed, gas phase, molecules kept rigid in the shapes that they have in contact, zero with the same shapes far apart, ±0.1 kcal/mol)

NC(=O)CP and fluoroform (FC(F)F), O···C

distance (Å): interaction energy (kcal/mol)
- 2.67: -2.2
- 2.87: -4.8
- 3.07: -5.4
- 3.27: -5.1
- 3.47: -4.5
- 3.77: -3.5
- 4.07: -2.7
- 4.57: -1.8
- 5.07: -1.2
- 6.07: -0.6
- 7.07: -0.4
- 9.07: -0.2

[C-]#[N+]CCCO and acetaldehyde (CC=O), H···O

- 1.51: -3.9
- 1.71: -8.0
- 1.91: -8.9
- 2.11: -8.4
- 2.31: -7.4
- 2.61: -5.9
- 2.91: -4.5
- 3.41: -2.9
- 3.91: -2.0
- 4.91: -1.0
- 5.91: -0.5
- 7.91: -0.2

C=NCO and acetonitrile (CC#N), O···C

- 2.90: -2.7
- 3.10: -5.2
- 3.30: -5.7
- 3.50: -5.4
- 3.70: -4.8
- 4.00: -3.8
- 4.30: -3.0
- 4.80: -2.0
- 5.30: -1.4
- 6.30: -0.7
- 7.30: -0.4
- 9.30: -0.2

O=CC/C=C/F and N-methylacetamide (CNC(C)=O), O···C

- 2.70: -6.3
- 2.90: -8.2
- 3.10: -8.6
- 3.30: -8.3
- 3.50: -7.7
- 3.80: -6.5
- 4.10: -5.3
- 4.60: -3.7
- 5.10: -2.5
- 6.10: -1.2
- 7.10: -0.6
- 9.10: -0.2

methoxide (C[O-]) and ethylene oxide (C1CO1), O···H

- 1.46: -7.3
- 1.66: -12.3
- 1.86: -13.4
- 2.06: -12.8
- 2.26: -11.5
- 2.56: -9.4
- 2.86: -7.6
- 3.36: -5.3
- 3.86: -3.9
- 4.86: -2.4
- 5.86: -1.6
- 7.86: -0.8

O=[N+]([O-])CP and uracil (O=c1cc[nH]c(=O)[nH]1), P···O

- 3.09: -4.4
- 3.29: -8.7
- 3.49: -9.7
- 3.69: -9.1
- 3.89: -8.0
- 4.19: -6.2
- 4.49: -4.7
- 4.99: -2.9
- 5.49: -1.9
- 6.49: -0.8
- 7.49: -0.4
- 9.49: -0.2